## Computed bonds broken and formed (isolated molecules, 298.15 K, bond dissociation enthalpies in kJ/mol, ±2 kJ/mol)

C#CNC(C)C(=O)O + Cl (hydrogen chloride) → CC(Cl)C(=O)O + C#CN (aminoacetylene); broken C-N in C#CNC(C)C(=O)O 260.0, Cl-H in Cl (hydrogen chloride) 431.1; formed C-Cl in CC(Cl)C(=O)O 309.8, N-H in C#CN (aminoacetylene) 362.9; ΔH 691.1 - 672.7 = 18.4 kJ/mol